Conformers, computed (gas phase, atoms numbered as in the SMILES, hydrogens last, ±0.4 kJ/mol)

CN(O/C=N/O)c1ccc(C(=O)Nc2nnno2)o1

conformer: shape | ΔE (kJ/mol)
- 1: C1-N2-O3-C4 141°; N2-O3-C4-N5 117°; C4-N5-O6-H24 171°; C1-N2-C7-C8 -14°; C9-C10-C11-O12 -20°; hydrogen bond O6-H···N15 2.07 Å; hydrogen bond N13-H···N5 2.04 Å | 0.00
- 2: C1-N2-O3-C4 93°; N2-O3-C4-N5 -7°; C4-N5-O6-H24 -178°; C1-N2-C7-C8 -7°; C9-C10-C11-O12 -2° | 13.50
- 3: C1-N2-O3-C4 -93°; N2-O3-C4-N5 6°; C4-N5-O6-H24 178°; C1-N2-C7-C8 -138°; C9-C10-C11-O12 -1° | 16.33
- 4: C1-N2-O3-C4 120°; N2-O3-C4-N5 -173°; C4-N5-O6-H24 -179°; C1-N2-C7-C8 131°; C9-C10-C11-O12 2° | 17.89

CN(P(C)C)[C@@]1(NC(=O)c2cc[nH]c2)CCCS1

- 1: C1-N2-P3-C4 -38°; C1-N2-C6-N7 52°; N2-C6-N7-C8 62°; C6-N7-C8-O9 3°; N7-C8-C10-C11 2° | 0.00
- 2: C1-N2-P3-C4 -36°; C1-N2-C6-N7 -155°; N2-C6-N7-C8 59°; C6-N7-C8-O9 15°; N7-C8-C10-C11 9° | 5.04
- 3: C1-N2-P3-C4 -40°; C1-N2-C6-N7 -170°; N2-C6-N7-C8 -177°; C6-N7-C8-O9 -11°; N7-C8-C10-C11 -1° | 6.84
- 4: C1-N2-P3-C4 66°; C1-N2-C6-N7 -158°; N2-C6-N7-C8 58°; C6-N7-C8-O9 20°; N7-C8-C10-C11 -159° | 6.97
- 5: C1-N2-P3-C4 -64°; C1-N2-C6-N7 52°; N2-C6-N7-C8 67°; C6-N7-C8-O9 5°; N7-C8-C10-C11 2° | 8.50

CN(P(C)C)S(=O)(=O)[C@@H]1C[C@@H]2CCCCC[C@@H]2[C@H]1P(C)C

- 1: C1-N2-P3-C4 107°; C1-N2-S6-O7 -17°; N2-S6-C9-C10 -61°; C17-C18-P19-C20 -75° | 0.00
- 2: C1-N2-P3-C4 -26°; C1-N2-S6-O7 -21°; N2-S6-C9-C10 -177°; C17-C18-P19-C20 -75° | 2.03
- 3: C1-N2-P3-C4 106°; C1-N2-S6-O7 -34°; N2-S6-C9-C10 -168°; C17-C18-P19-C20 -68° | 2.33
- 4: C1-N2-P3-C4 105°; C1-N2-S6-O7 -31°; N2-S6-C9-C10 -174°; C17-C18-P19-C20 171° | 4.36
- 5: C1-N2-P3-C4 119°; C1-N2-S6-O7 -157°; N2-S6-C9-C10 -57°; C17-C18-P19-C20 68° | 4.49

CN(c1[nH]cc2c1CCC2)c1cccc2cnc(C(=O)O)cc12

- 1: C1-N2-C3-N4 -82°; C1-N2-C11-C12 -9°; N17-C18-C19-O20 178°; C18-C19-O21-H39 1°; hydrogen bond O21-H···N17 1.97 Å | 0.00
- 2: C1-N2-C3-N4 -81°; C1-N2-C11-C12 -8°; N17-C18-C19-O20 178°; C18-C19-O21-H39 1°; hydrogen bond O21-H···N17 1.97 Å | 0.39
- 3: C1-N2-C3-N4 151°; C1-N2-C11-C12 110°; N17-C18-C19-O20 -179°; C18-C19-O21-H39 0°; hydrogen bond O21-H···N17 1.97 Å | 7.80
- 4: C1-N2-C3-N4 -155°; C1-N2-C11-C12 -110°; N17-C18-C19-O20 180°; C18-C19-O21-H39 0°; hydrogen bond O21-H···N17 1.97 Å | 7.88

CN(c1[nH]ccc1/C=N\O)C1CCCCC1

- 1: C1-N2-C3-N4 -55°; C6-C7-C8-N9 -5°; C8-N9-O10-H24 180°; C1-N2-C11-C12 -165°; N2 on C11 equatorial | 0.00
- 2: C1-N2-C3-N4 124°; C6-C7-C8-N9 3°; C8-N9-O10-H24 180°; C1-N2-C11-C12 -164°; N2 on C11 equatorial | 0.65
- 3: C1-N2-C3-N4 134°; C6-C7-C8-N9 -2°; C8-N9-O10-H24 180°; C1-N2-C11-C12 68°; N2 on C11 equatorial | 4.31
- 4: C1-N2-C3-N4 25°; C6-C7-C8-N9 -154°; C8-N9-O10-H24 -14°; C1-N2-C11-C12 62°; N2 on C11 equatorial | 4.65
- 5: C1-N2-C3-N4 65°; C6-C7-C8-N9 0°; C8-N9-O10-H24 180°; C1-N2-C11-C12 -179° | 23.70

CN(c1c(Br)ccc2c1CCC2)[C@@H](Cc1ncsn1)[N+](=O)[O-]

- 1: C1-N2-C3-C4 123°; C1-N2-C13-C14 -44°; N2-C13-C14-C15 -67°; C13-C14-C15-N16 -79°; N2-C13-N20-O21 102° | 0.00
- 2: C1-N2-C3-C4 128°; C1-N2-C13-C14 -46°; N2-C13-C14-C15 -65°; C13-C14-C15-N16 93°; N2-C13-N20-O21 100° | 0.02
- 3: C1-N2-C3-C4 57°; C1-N2-C13-C14 -43°; N2-C13-C14-C15 -65°; C13-C14-C15-N16 135°; N2-C13-N20-O21 159° | 3.67
- 4: C1-N2-C3-C4 128°; C1-N2-C13-C14 -47°; N2-C13-C14-C15 -176°; C13-C14-C15-N16 49°; N2-C13-N20-O21 98° | 5.89
- 5: C1-N2-C3-C4 -114°; C1-N2-C13-C14 167°; N2-C13-C14-C15 -180°; C13-C14-C15-N16 29°; N2-C13-N20-O21 76° | 6.29